Bond dissociation enthalpy by substituent (calculated, gas phase, 298.15 K, from a machine-learned potential, ±0.5 kcal/mol):

substituent	molecule	product	bond dissociation enthalpy (kcal/mol)
trifluoromethyl	COC(O)(CS)C(F)(F)F	C[O] + O[C](CS)C(F)(F)F	88.1
H	COC(O)CS	C[O] + O[CH]CS	90.5
carboxymethyl	COC(O)(CS)CC(=O)O	C[O] + O=C(O)C[C](O)CS	88.7
acetamido	COC(O)(CS)NC(C)=O	C[O] + CC(=O)N[C](O)CS	87.4
trifluoromethoxy	COC(O)(CS)OC(F)(F)F	C[O] + O[C](CS)OC(F)(F)F	93.2
hydroxymethyl	COC(O)(CO)CS	C[O] + OC[C](O)CS	89.5